Conformers, computed (gas phase, atoms numbered as in the SMILES, hydrogens last, ±0.004 eV)

CSc1nnncc1/C=C\n1ccnn1:

conformer: shape | relative energy (eV)
1: C1-S2-C3-N4 -3°; C7-C8-C9-C10 -51°; C9-C10-N11-C12 -23° | 0.000
2: C1-S2-C3-N4 -1°; C7-C8-C9-C10 -96°; C9-C10-N11-C12 -2° | 0.020
3: C1-S2-C3-N4 -1°; C7-C8-C9-C10 -85°; C9-C10-N11-C12 -6° | 0.021
4: C1-S2-C3-N4 -4°; C7-C8-C9-C10 -50°; C9-C10-N11-C12 177° | 0.058

O=[N+]([O-])c1ccc([C@H]2CC[C@H]2c2ccco2)cc1:

1: O1-N2-C4-C5 179°; C6-C7-C8-C9 -9°; C10-C11-C12-C13 12° | 0.000
2: O1-N2-C4-C5 180°; C6-C7-C8-C9 -158°; C10-C11-C12-C13 -135° | 0.002
3: O1-N2-C4-C5 -1°; C6-C7-C8-C9 -9°; C10-C11-C12-C13 -148° | 0.012
4: O1-N2-C4-C5 1°; C6-C7-C8-C9 19°; C10-C11-C12-C13 16° | 0.018

O=[N+]([O-])c1ccc([C@H]2CC[C@@H]2c2ccco2)cc1:

1: O1-N2-C4-C5 -2°; C6-C7-C8-C9 -166°; C10-C11-C12-C13 129° | 0.000
2: O1-N2-C4-C5 179°; C6-C7-C8-C9 32°; C10-C11-C12-C13 -6° | 0.033
3: O1-N2-C4-C5 -1°; C6-C7-C8-C9 -141°; C10-C11-C12-C13 -105° | 0.040

CCOc1cnoc1C[C@H]1CNC[C@H]2C[C@@H](C)CCC[C@H]21:

1: C1-C2-O3-C4 172°; C2-O3-C4-C5 19°; O7-C8-C9-C10 -63°; C8-C9-C10-C11 -179°; C9 on C10 equatorial; C15 on C14 equatorial; C20 on C21 axial | 0.000
2: C1-C2-O3-C4 -180°; C2-O3-C4-C5 -2°; O7-C8-C9-C10 -109°; C8-C9-C10-C11 67°; C9 on C10 equatorial; C15 on C14 equatorial; C20 on C21 axial | 0.077
3: C1-C2-O3-C4 -68°; C2-O3-C4-C5 -32°; O7-C8-C9-C10 -101°; C8-C9-C10-C11 67°; C9 on C10 equatorial; C15 on C14 equatorial; C20 on C21 axial | 0.107
4: C1-C2-O3-C4 -178°; C2-O3-C4-C5 -119°; O7-C8-C9-C10 -129°; C8-C9-C10-C11 70°; C9 on C10 equatorial; C15 on C14 equatorial; C20 on C21 axial | 0.112